Reaction thermochemistry, calculated (gas phase, 298.15 K, machine-learned potential, ±2 kJ/mol)

{"reaction": "C=CCCCCF + ClCl = C=CCC(Cl)CCF + Cl", "type": "chlorination of a saturated carbon", "heat_of_reaction_kj_per_mol": -132.9, "delta_g_kj_per_mol": -128.5}